Calculated bonds broken and formed (isolated molecules, 298.15 K, bond dissociation enthalpies in kcal/mol, ±0.6 kcal/mol):

COC(CN(C)C)=NCc1cccs1 + F -> FCc1cccs1 + COC(=N)CN(C)C: ΔH 6.2 kcal/mol
  broken: C-N in COC(CN(C)C)=NCc1cccs1 64.8, F-H in F 136.3
  formed: C-F in FCc1cccs1 95.0, N-H in COC(=N)CN(C)C 99.9